## Isomers (calculated, gas phase, 298.15 K, machine-learned potential, ±0.3 kcal/mol)

### C17H16O

isomer	relative enthalpy (kcal/mol)
C(/Oc1ccccc1)=C(\c1ccccc1)C1CC1	0.0
C(/Oc1ccccc1)=C(/c1ccccc1)C1CC1	0.0

### C15H15FN4O3S

isomer	relative enthalpy (kcal/mol)
C#C[C@@]1(CCc2ccncn2)c2nnoc2CC[C@]1(F)S(C)(=O)=O	0.0
C#C[C@@]1(CCc2ccncn2)c2nnoc2CC[C@@]1(F)S(C)(=O)=O	0.6

### C14H23FN2O5

isomer	relative enthalpy (kcal/mol)
O=[N+]([O-])[C@@H]1CO[C@@H](F)[C@H]1O[C@H]1CCCC[C@H]2COCC[C@H]2N1	0.0
O=[N+]([O-])[C@@H]1CO[C@@H](F)[C@@H]1O[C@H]1CCCC[C@H]2COCC[C@@H]2N1	1.4
O=[N+]([O-])[C@@H]1CO[C@H](F)[C@@H]1O[C@@H]1CCCC[C@@H]2COCC[C@H]2N1	1.6
O=[N+]([O-])[C@@H]1CO[C@H](F)[C@@H]1O[C@@H]1CCCC[C@H]2COCC[C@H]2N1	4.4

### C12H21Cl2N3O2S

isomer	relative enthalpy (kcal/mol)
CC(=O)N[C@@H]1CC[C@@H]2CS[C@@](Cl)([C@@H](Cl)CO)C[C@@]21NN	0.0
CC(=O)N[C@@H]1CC[C@@H]2CS[C@@](Cl)([C@@H](Cl)CO)C[C@]21NN	2.0
CC(=O)N[C@@H]1CC[C@@H]2CS[C@@](Cl)([C@H](Cl)CO)C[C@]21NN	4.0

### C12H12O

isomer	relative enthalpy (kcal/mol)
C#Cc1cccc(/C=C/COC)c1	0.0
C#Cc1cccc(/C=C\COC)c1	1.5

### C13H14N2O3

isomer	relative enthalpy (kcal/mol)
C=C[C@@H](N/C=C/[C@H]1CO1)c1ccc([N+](=O)[O-])cc1	0.0
C=C[C@@H](N/C=C\[C@@H]1CO1)c1ccc([N+](=O)[O-])cc1	0.5
C=C[C@@H](N/C=C/[C@@H]1CO1)c1ccc([N+](=O)[O-])cc1	0.7
C=C[C@@H](N/C=C\[C@H]1CO1)c1ccc([N+](=O)[O-])cc1	0.9